## Calculated enthalpies of isomers (gas phase, 298.15 K)

### C8H13NO2 (±2 kJ/mol)

isomer: ΔH relative to the lowest isomer listed (kJ/mol)
C=C[C@H](O/C=C/CC)C(N)=O: 0.0
CN(/C=C/C1CC1)CC(=O)O: 32.0
CC(=O)OCC#CCN(C)C: 103.4

### C9H15BO3 (±1 kJ/mol)

C=C/C=C(\B(O)O)C(=O)C(C)(C)C: 0.0
C=C/C=C(/B(O)O)C(=O)C(C)(C)C: 5.7